Enthalpies of isomers of C8H15N (computed, gas phase, 298.15 K, machine-learned potential, ±0.8 kJ/mol):

isomer: relative enthalpy (kJ/mol)
- CCC/C=N\CC1CC1: 15.1
- CCC/C=N/CC1CC1: 0.0